Reaction enthalpies from bond strengths (calculated, gas phase, 298.15 K, bond dissociation enthalpies in kcal/mol, ±0.7 kcal/mol)

CC(CCc1ccccc1)Cc1ccccc1 + CCl → CCCc1ccccc1 + CC(Cl)Cc1ccccc1: ΔH -2.8 kcal/mol
  broken: C-C in CC(CCc1ccccc1)Cc1ccccc1 89.5, C-Cl in CCl 83.6
  formed: C-C in CCCc1ccccc1 90.0, C-Cl in CC(Cl)Cc1ccccc1 85.9